Computed isomers of C10H15N3 (gas phase, 298.15 K, from a machine-learned potential, ±1 kJ/mol):

| isomer | ΔH relative to the lowest isomer listed (kJ/mol) |
| --- | --- |
| c1nc2c([nH]1)[C@H]1CCCC[C@H]1NC2 | 1.6 |
| c1nc2c([nH]1)[C@H]1CCCC[C@@H]1NC2 | 0.0 |